# Computed geometry and vibrations (gas phase, Å, at the energy minimum)

## C=C(O)/C=C/c1ccncc1, C9H9NO

Harmonic vibrations (cm^-1): 24, 84, 105, 151, 235, 269, 323, 384, 385, 490, 503, 523, 616, 634, 678, 708, 750, 812, 822, 869, 872, 890, 925, 977, 989, 994, 1003, 1008, 1091, 1108, 1206, 1228, 1244, 1265, 1297, 1336, 1365, 1413, 1443, 1461, 1531, 1599, 1641, 1659, 1702, 3164, 3172, 3174, 3181, 3189, 3193, 3203, 3265, 3839
Zero-point energy: 100.1 kcal/mol
Entropy at 298.15 K (vibrations below 60 cm^-1 counted as 60): 409.4 J/(mol K)
Rotational constants (GHz): 3.701, 0.485, 0.429

20
C=C(O)/C=C/c1ccncc1 C9H9NO
C -0.95 0.38 0.45
C -1.66 0.61 -0.72
H 4.24 -1.70 -1.49
C 3.25 -1.29 -1.57
C -2.88 1.22 1.62
C -1.59 0.70 1.65
N -3.56 1.44 0.50
C -2.94 1.13 -0.65
C 0.41 -0.17 0.49
H -3.38 1.47 2.54
H 3.82 -1.58 0.77
H 0.82 -0.36 1.48
H 2.85 -1.10 -2.55
H -1.09 0.54 2.60
O 2.93 -1.22 0.79
H -3.51 1.31 -1.56
H 0.80 -0.29 -1.58
H -1.24 0.38 -1.69
C 2.51 -1.01 -0.49
C 1.16 -0.46 -0.58

## C=C(O)/C=C\c1ccncc1, C9H9NO

Harmonic vibrations (cm^-1): 39, 59, 111, 200, 215, 292, 320, 380, 392, 456, 496, 533, 635, 676, 724, 736, 766, 777, 786, 843, 847, 891, 912, 985, 987, 993, 1007, 1007, 1092, 1107, 1191, 1225, 1243, 1257, 1282, 1360, 1376, 1421, 1441, 1463, 1528, 1591, 1637, 1657, 1701, 3156, 3175, 3177, 3178, 3184, 3196, 3205, 3279, 3825
Zero-point energy: 100.1 kcal/mol
Entropy at 298.15 K (vibrations below 60 cm^-1 counted as 60): 408.3 J/(mol K)
Rotational constants (GHz): 2.767, 0.661, 0.581

20
C=C(O)/C=C\c1ccncc1 C9H9NO
C 1.07 -0.38 0.87
H -1.69 -2.31 0.71
H 3.01 -1.19 1.28
C -0.65 -2.02 0.82
H 0.54 0.07 -1.35
C -0.29 3.03 -1.91
N 1.61 -2.69 1.24
C 1.96 -1.41 1.14
H -2.21 0.23 1.04
C -0.27 1.81 -1.36
H -2.11 2.10 -0.33
H -1.03 3.75 -1.60
C -1.26 1.42 -0.36
C -0.28 -0.68 0.69
H 0.44 3.32 -2.65
H 0.04 -4.01 1.18
O 0.68 0.92 -1.78
H 1.42 0.65 0.82
C -1.31 0.35 0.45
C 0.32 -2.97 1.08